Enthalpies of isomers (calculated, isolated molecules, 298.15 K)

**C10H5ClF3N3OS (±0.8 kcal/mol)**

{"isomer": "Cc1c(C(F)(F)F)ccc(Cl)c1C(=O)c1nnns1", "relative_enthalpy_kcal_per_mol": 0.0}
{"isomer": "FC(F)(F)O[C@]1(/C=N/c2cc(C#CCl)ncn2)CS1", "relative_enthalpy_kcal_per_mol": 41.4}

**C13H17NS (±0.2 kcal/mol)**

{"isomer": "C(=N/[C@H]1CCCSCC1)/c1ccccc1", "relative_enthalpy_kcal_per_mol": 4.7}
{"isomer": "C(=N\\[C@H]1CCCSCC1)/c1ccccc1", "relative_enthalpy_kcal_per_mol": 0.0}

**C7H13NO2 (±0.2 kcal/mol)**

{"isomer": "O=C[C@H]1CCC[C@@H](NO)C1", "relative_enthalpy_kcal_per_mol": 0.0}
{"isomer": "O=C[C@H]1CCC[C@H](NO)C1", "relative_enthalpy_kcal_per_mol": 0.3}

**C9H7ClF3N (±0.2 kcal/mol)**

{"isomer": "FC(F)(F)[C@H]1N[C@H]1c1ccc(Cl)cc1", "relative_enthalpy_kcal_per_mol": 2.4}
{"isomer": "FC(F)(F)[C@H]1N[C@@H]1c1ccc(Cl)cc1", "relative_enthalpy_kcal_per_mol": 0.0}